**Electron affinities of radicals, calculated (gas phase, 298.15 K, ±2 kJ/mol)**

radical	anion	electron affinity (kJ/mol)
[O]C(=COc1ccccc1)C1CC1	[O-]C(=COc1ccccc1)C1CC1	180
O=C(O)[CH]C=C(Oc1ccccc1)C1CC1	O=C(O)[CH-]C=C(Oc1ccccc1)C1CC1	182
O=C(O)[CH]C(=CBr)C1CC1	O=C(O)[CH-]C(=CBr)C1CC1	210
O=C(O)[CH]C=C(C(F)F)C1CC1	O=C(O)[CH-]C=C(C(F)F)C1CC1	230
[O]C(=O)C=C(Oc1ccccc1)C1CC1	O=C([O-])C=C(Oc1ccccc1)C1CC1	333
[O]C(=O)CC=C(Oc1ccccc1)C1CC1	O=C([O-])CC=C(Oc1ccccc1)C1CC1	355
[O]C(=O)CC(=CBr)C1CC1	O=C([O-])CC(=CBr)C1CC1	359
[O]C(=O)CC=C(C(F)F)C1CC1	O=C([O-])CC=C(C(F)F)C1CC1	370
[O]C(=O)C=C(CCO)C1CC1	O=C([O-])C=C(CCO)C1CC1	374